A relaxed molecule: calculated positions (Å); atoms in the order of the SMILES, hydrogens last

C1: at (-0.975, 0.466, 1.699)
C2: at (-0.042, -0.262, 1.141)
C3: at (0.888, -0.986, 0.574)
S4: at (1.335, -0.950, -1.124)
C5: at (0.186, 0.287, -1.731)
H6: at (-0.750, 1.434, 2.128)
H7: at (-1.997, 0.115, 1.761)
H8: at (1.465, -1.695, 1.154)
H9: at (-0.840, -0.027, -1.557)
H10: at (0.366, 0.377, -2.799)
H11: at (0.364, 1.244, -1.246)

SMILES: C=C=CSC